# Bond dissociation enthalpies, calculated (gas phase, 298.15 K, some bonds left out, ±2 kJ/mol)

## O=S(=O)(O)OC=CCC1CC1

bond,radicals formed,bond dissociation enthalpy (kJ/mol)
C-H,O=S(=O)(O)O[C]=CCC1CC1 + hydrogen atom ([H]),473
C-H,O=S(=O)(O)OC=[C]CC1CC1 + hydrogen atom ([H]),464
O-H,[O]S(=O)(=O)OC=CCC1CC1 + hydrogen atom ([H]),456
C-H,O=S(=O)(O)OC=CCC1[CH]C1 + hydrogen atom ([H]),456
C-H,O=S(=O)(O)OC=CC[C]1CC1 + hydrogen atom ([H]),446
C-C,[CH]=COS(=O)(=O)O + [CH2]C1CC1,426
C-O,[O]S(=O)(=O)O + [CH]=CCC1CC1,422
O-S,O=[S](=O)OC=CCC1CC1 + hydroxyl radical ([OH]),386
C-H,O=S(=O)(O)OC=C[CH]C1CC1 + hydrogen atom ([H]),351
C-C,[CH2]C=COS(=O)(=O)O + [CH]1CC1,350
O-S,O=[S](=O)O + [O]C=CCC1CC1,238

## C=Cc1coc(F)n1

bond,radicals formed,bond dissociation enthalpy (kJ/mol)
C-F,C=Cc1co[c]n1 + fluorine atom ([F]),550
C-C,vinyl radical ([CH]=C) + Fc1n[c]co1,524
C-H,C=Cc1[c]oc(F)n1 + hydrogen atom ([H]),511
C-H,[CH]=Cc1coc(F)n1 + hydrogen atom ([H]),473
C-H,C=[C]c1coc(F)n1 + hydrogen atom ([H]),449

## NC(=O)COC(=O)C(N)S

bond,radicals formed,bond dissociation enthalpy (kJ/mol)
N-H,[NH]C(=O)COC(=O)C(N)S + hydrogen atom ([H]),484
N-H,[NH]C(S)C(=O)OCC(N)=O + hydrogen atom ([H]),436
C-N,amino radical ([NH2]) + NC(S)C(=O)OC[C]=O,427
C-O,NC(=O)C[O] + NC(S)[C]=O,420
C-H,NC(=O)[CH]OC(=O)C(N)S + hydrogen atom ([H]),398
S-H,NC(=O)COC(=O)C(N)[S] + hydrogen atom ([H]),372
C-C,N[C]=O + [CH2]OC(=O)C(N)S,370
C-C,NC(=O)CO[C]=O + N[CH]S,355
C-H,N[C](S)C(=O)OCC(N)=O + hydrogen atom ([H]),337
C-N,NC(=O)COC(=O)[CH]S + amino radical ([NH2]),310
C-S,N[CH]C(=O)OCC(N)=O + sulfanyl radical ([SH]),237

## CC(C)CC=CC(=O)CC1CC1

bond,radicals formed,bond dissociation enthalpy (kJ/mol)
C-H,CC(C)CC=[C]C(=O)CC1CC1 + hydrogen atom ([H]),457
C-H,CC(C)CC=CC(=O)CC1[CH]C1 + hydrogen atom ([H]),456
C-H,CC(C)C[C]=CC(=O)CC1CC1 + hydrogen atom ([H]),448
C-H,CC(C)CC=CC(=O)C[C]1CC1 + hydrogen atom ([H]),444
C-H,[CH2]C(C)CC=CC(=O)CC1CC1 + hydrogen atom ([H]),426
C-C,[CH2]C(C)C + [CH]=CC(=O)CC1CC1,425
C-H,C[C](C)CC=CC(=O)CC1CC1 + hydrogen atom ([H]),407
C-C,[CH]=CCC(C)C + O=[C]CC1CC1,404
C-C,[CH2]C(=O)C=CCC(C)C + [CH]1CC1,388
C-C,methyl radical ([CH3]) + C[CH]CC=CC(=O)CC1CC1,373
C-H,CC(C)CC=CC(=O)[CH]C1CC1 + hydrogen atom ([H]),368
C-H,CC(C)[CH]C=CC(=O)CC1CC1 + hydrogen atom ([H]),347
C-C,CC(C)CC=C[C]=O + [CH2]C1CC1,334
C-C,isopropyl radical (C[CH]C) + [CH2]C=CC(=O)CC1CC1,297

## CC(=O)NC1CCc2nn[nH]c2CCO1

bond,radicals formed,bond dissociation enthalpy (kJ/mol)
N-H,CC(=O)[N]C1CCc2nn[nH]c2CCO1 + hydrogen atom ([H]),456
C-H,[CH2]C(=O)NC1CCc2nn[nH]c2CCO1 + hydrogen atom ([H]),424
N-H,CC(=O)NC1CCC2=C(CCO1)[N]N=N2 + hydrogen atom ([H]),418
C-H,CC(=O)NC1[CH]Cc2nn[nH]c2CCO1 + hydrogen atom ([H]),413
C-H,CC(=O)NC1CCc2nn[nH]c2C[CH]O1 + hydrogen atom ([H]),411
C-N,CC([NH])=O + [CH]1CCc2nn[nH]c2CCO1,407
C-N,acetyl radical (C[C]=O) + [NH]C1CCc2nn[nH]c2CCO1,401
C-H,CC(=O)N[C]1CCc2nn[nH]c2CCO1 + hydrogen atom ([H]),400
C-H,CC(=O)NC1C[CH]c2nn[nH]c2CCO1 + hydrogen atom ([H]),394
C-H,CC(=O)NC1CCc2nn[nH]c2[CH]CO1 + hydrogen atom ([H]),390
C-C,methyl radical ([CH3]) + O=[C]NC1CCc2nn[nH]c2CCO1,373